# Electron affinities of radicals, computed (gas phase, 298.15 K, from a machine-learned potential, ±3 kJ/mol)

radical: anion; electron affinity (kJ/mol)
- [O]C(=O)C1CCN(c2ccccc2)C(=O)C1: O=C([O-])C1CCN(c2ccccc2)C(=O)C1; 374
- O=C(O)[C]1CCN(c2ccccc2)C(=O)C1: O=C(O)[C-]1CCN(c2ccccc2)C(=O)C1; 196
- O=C(O)C1[CH]C(=O)N(c2ccccc2)CC1: O=C(O)C1[CH-]C(=O)N(c2ccccc2)CC1; 194
- [O]C(=O)N1CCC(Cc2ccccc2)CC1=O: O=C([O-])N1CCC(Cc2ccccc2)CC1=O; 342
- O=C(O)N1CCC(Cc2ccccc2)[CH]C1=O: O=C(O)N1CCC(Cc2ccccc2)[CH-]C1=O; 259